Calculated bonds broken and formed (gas phase, 298.15 K, bond dissociation enthalpies in kcal/mol, ±0.5 kcal/mol):

CCc1cccc(S(C)=O)c1 + S (hydrogen sulfide) -> CCS + CS(=O)c1ccccc1 (methylsulfinylbenzene)
Broken: C-C in CCc1cccc(S(C)=O)c1 102.6, S-H in S (hydrogen sulfide) 90.9
Formed: C-S in CCS 74.3, C-H in CS(=O)c1ccccc1 (methylsulfinylbenzene) 112.7
ΔH = 193.5 - 187.0 = 6.5 kcal/mol